Proton affinities (calculated, gas phase, 298.15 K, ±2 kJ/mol):

CS(=O)(=O)C1CC1C=CCl

ion formed,atom,proton affinity (kJ/mol)
CS(=O)(=[OH+])C1CC1C=CCl,O,836.5

NC(Cl)C(=O)NCC(=O)O

ion formed,atom,proton affinity (kJ/mol)
[NH3+]C(Cl)C(=O)NCC(=O)O,N,881.3
NC(Cl)C(=[OH+])NCC(=O)O,O,880.1

O=C(O)CC(=O)C(F)F

ion formed,atom,proton affinity (kJ/mol)
O=C(CC(O)=[OH+])C(F)F,O,808.0